Electron affinities of radicals (computed, isolated molecules, 298.15 K, from a machine-learned potential, ±0.6 kcal/mol):

radical: anion; electron affinity (kcal/mol)
- BrC1=C[N]c2cc(C3CC3)ccc21: Brc1c[n-]c2cc(C3CC3)ccc12; 60.0
- Brc1ccc2c(c1)[N]C=C2c1ccccc1: Brc1ccc2c(-c3ccccc3)c[n-]c2c1; 64.6